Enthalpies of isomers (calculated, gas phase, 298.15 K, machine-learned potential, ±0.3 kcal/mol)

C16H18N4O3:

isomer	relative enthalpy (kcal/mol)
O=C[C@H]1CC[C@@H]1[C@H](CNc1nnno1)CC(=O)c1ccccc1	0.0
O=C[C@H]1CC[C@@H]1[C@@H](CNc1nnno1)CC(=O)c1ccccc1	2.0
O=C[C@H]1CC[C@H]1[C@@H](CNc1nnno1)CC(=O)c1ccccc1	2.2
O=C[C@H]1CC[C@H]1[C@H](CNc1nnno1)CC(=O)c1ccccc1	4.0

C11H13NO:

isomer	relative enthalpy (kcal/mol)
Nc1ccc([C@H]2O[C@@H]2C2CC2)cc1	0.0
Nc1ccc([C@H]2O[C@H]2C2CC2)cc1	1.2